Acidities of O=C(O)c1cnsc1 (calculated, gas phase, 298.15 K, machine-learned potential, ±1.9 kJ/mol)

{"ion_formed": "O=C([O-])c1cnsc1", "atom": "O", "deprotonation_enthalpy_kj_per_mol": 1399}